# Geometry and vibrations, computed (gas phase, Å, at the energy minimum)

## CSc1cnco1, C4H5NOS

Frequencies (harmonic, cm-1): 66, 184, 195, 246, 352, 493, 646, 655, 745, 809, 831, 928, 957, 984, 1005, 1114, 1125, 1178, 1251, 1340, 1362, 1475, 1494, 1538, 1580, 3052, 3144, 3160, 3286, 3291
Zero-point energy: 2.386 eV
Entropy at 298.15 K (vibrations below 60 cm^-1 counted as 60): 344.2 J/(mol K)
Rotational constants (GHz): 6.080, 1.585, 1.267

12
C4H5NOS
H 1.6525 -0.7716 2.7146
O -1.8682 0.4905 -0.3415
S -0.3894 -0.1393 1.7458
N -0.5936 0.4256 -2.1677
C 0.1798 0.0995 -1.0550
H 1.9392 0.2990 1.3288
H -2.6636 0.9182 -2.2090
H 1.2235 -0.1372 -1.1376
C -0.6070 0.1418 0.0491
C 1.3612 -0.5468 1.6925
C -1.7660 0.6402 -1.6877
H 1.5316 -1.4199 1.0676

## O=C(O)[C@@H](NOc1ccccc1)OC(F)(F)F, C9H8F3NO4

Frequencies (harmonic, cm-1): 12, 20, 27, 37, 48, 69, 130, 174, 194, 239, 248, 309, 360, 418, 438, 461, 479, 504, 516, 583, 618, 620, 626, 636, 688, 703, 709, 764, 774, 808, 841, 873, 912, 924, 952, 983, 1000, 1016, 1042, 1058, 1076, 1099, 1170, 1171, 1180, 1196, 1218, 1246, 1272, 1301, 1326, 1333, 1349, 1389, 1439, 1490, 1501, 1528, 1644, 1649, 1840, 3129, 3187, 3194, 3206, 3214, 3238, 3503, 3761
Zero-point energy: 4.752 eV
Entropy at 298.15 K (vibrations below 60 cm^-1 counted as 60): 525.8 J/(mol K)
Rotational constants (GHz): 0.772, 0.269, 0.226

25
C9H8F3NO4
C 0.6684 -0.0347 1.9107
C 0.9595 -0.8185 3.0263
C -0.9986 -0.1235 -3.3469
O -0.8714 0.8554 -2.4363
O 2.5702 0.7661 -2.1094
F -2.0097 0.1685 -4.1365
H 0.5039 -0.3085 -1.3991
N 0.0111 1.3752 -0.3232
H -2.0859 -2.1821 3.5782
H 1.4273 0.5703 1.4427
C 0.2655 0.7381 -1.5725
C -0.0199 -1.5915 3.6328
F -1.2263 -1.3128 -2.7847
H 0.2198 -2.1948 4.4959
O -1.0500 0.6878 0.3198
C -1.3138 -1.5833 3.1166
C 1.4478 1.4904 -2.1768
F 0.1064 -0.2592 -4.0925
C -1.6222 -0.8128 2.0062
H 3.2818 1.3139 -2.4668
H -0.3566 2.3070 -0.4906
H -2.6183 -0.7970 1.5880
O 1.3703 2.6031 -2.6133
H 1.9671 -0.8155 3.4174
C -0.6264 -0.0415 1.4141

## COc1ccc(/C(C)=C\[N+](=O)[O-])cc1, C10H11NO3

Frequencies (harmonic, cm-1): 28, 43, 56, 108, 149, 150, 181, 210, 240, 269, 286, 307, 390, 420, 443, 494, 525, 566, 585, 647, 690, 722, 742, 777, 825, 829, 835, 848, 956, 975, 977, 1029, 1052, 1062, 1078, 1113, 1134, 1183, 1199, 1213, 1241, 1291, 1330, 1337, 1376, 1394, 1417, 1447, 1480, 1485, 1490, 1508, 1517, 1555, 1583, 1621, 1662, 1694, 3025, 3043, 3094, 3111, 3138, 3162, 3183, 3186, 3210, 3224, 3243
Zero-point energy: 5.355 eV
Entropy at 298.15 K (vibrations below 60 cm^-1 counted as 60): 479.4 J/(mol K)
Rotational constants (GHz): 1.296, 0.392, 0.328

25
C10H11NO3
H -2.1466 0.4567 1.2249
H 1.6173 -0.9549 -0.2461
O -0.5219 -2.6386 -1.2368
C 1.0778 3.2133 -2.6066
H 0.1725 -0.7257 3.3186
H 1.8358 1.0399 -1.6387
H 1.1435 2.4121 -3.3441
C -1.1648 1.7088 -0.1902
C 0.9592 0.9239 -1.0213
N -0.0426 -3.2912 -0.3232
H 2.0102 3.2663 -2.0424
C -0.6276 -1.3438 2.9121
C -1.2703 0.5816 0.6036
C -0.0480 1.8859 -1.0085
C -0.2802 -0.4061 0.5839
H -0.2060 -3.7059 1.7253
C 0.8316 -0.2113 -0.2281
H -0.6884 -2.2707 3.4774
C -0.3892 -1.5971 1.4511
H 0.9060 4.1580 -3.1105
O -0.0300 3.0240 -1.7459
C -0.2373 -2.8648 1.0529
H -1.9357 2.4654 -0.1941
O 0.5929 -4.3328 -0.4622
H -1.5582 -0.7932 3.0487

## COCC=C=CN, C5H9NO

Frequencies (harmonic, cm-1): 40, 87, 144, 179, 194, 268, 317, 381, 462, 516, 600, 730, 792, 881, 938, 951, 1034, 1085, 1152, 1178, 1186, 1218, 1229, 1301, 1343, 1392, 1476, 1492, 1496, 1500, 1519, 1656, 2025, 3000, 3015, 3060, 3095, 3132, 3141, 3174, 3540, 3642
Zero-point energy: 3.692 eV
Entropy at 298.15 K (vibrations below 60 cm^-1 counted as 60): 378.8 J/(mol K)
Rotational constants (GHz): 5.358, 1.262, 1.080

16
C5H9NO
H -3.1073 -0.6432 -0.3060
C 0.0966 -1.2572 0.1206
O 2.2957 -0.4344 -0.4943
H 0.6230 -0.2731 -1.7041
H 1.4715 0.9269 0.8438
C 2.1513 0.8828 -0.0105
H 1.3457 -1.8826 -1.4985
H 1.7702 1.5460 -0.7934
H -3.4754 1.1350 1.1884
H 3.1368 1.2188 0.2976
H -1.8626 1.4534 1.3473
C -1.0969 -0.7216 0.1923
C -2.2797 -0.1535 0.1908
N -2.5804 1.1147 0.7252
C 1.0776 -0.9608 -0.9838
H 0.4340 -1.9513 0.8845

## C[Si](C)(C)C(=O)/C=C/[C@@H](O)c1ccc(N)cc1, C13H19NO2Si

Frequencies (harmonic, cm-1): 17, 22, 28, 40, 85, 104, 120, 137, 142, 153, 154, 161, 188, 203, 212, 215, 239, 241, 282, 292, 304, 379, 393, 407, 420, 462, 518, 554, 570, 607, 620, 643, 660, 683, 703, 707, 718, 745, 761, 777, 800, 831, 845, 850, 866, 868, 874, 894, 954, 974, 979, 1012, 1033, 1091, 1124, 1144, 1195, 1196, 1216, 1230, 1266, 1291, 1291, 1298, 1307, 1314, 1325, 1356, 1372, 1408, 1453, 1456, 1460, 1466, 1469, 1474, 1476, 1557, 1634, 1643, 1656, 1674, 1690, 2981, 3027, 3029, 3034, 3107, 3108, 3116, 3118, 3120, 3128, 3165, 3168, 3171, 3182, 3185, 3189, 3570, 3673, 3842
Zero-point energy: 7.990 eV
Entropy at 298.15 K (vibrations below 60 cm^-1 counted as 60): 613.0 J/(mol K)
Rotational constants (GHz): 0.710, 0.197, 0.178

36
C13H19NO2Si
H 0.4021 4.0830 0.3928
H 0.7066 -0.3807 -2.8048
H 0.0959 -1.4208 3.3200
H -1.9555 -3.7414 3.5101
H -0.6764 1.3958 -3.6201
C 0.0127 0.2429 -2.2263
H -3.0089 -4.0880 2.1309
H 3.8344 4.7953 -0.4077
H 0.2694 -0.4867 1.8336
C 2.8899 2.5814 -1.3445
H 0.1483 -1.0334 -0.4649
C 0.1829 2.3155 -0.7976
H -1.1726 -0.3007 2.8274
H 2.6638 0.8174 -2.5351
Si -1.3031 -2.4096 1.5410
H -0.8728 2.2123 -0.5822
H -0.5482 -4.3827 0.2473
H 3.9464 2.6791 -1.5583
C 0.8973 3.3687 -0.2524
C 0.8060 1.3813 -1.6277
H -3.2393 -2.6110 3.0540
H 0.4597 -4.1258 1.6696
N 2.9936 4.5389 0.0817
H 2.4503 5.3480 0.3314
H 0.7029 -3.1415 0.2291
C -2.4012 -1.6707 0.1342
C -1.8843 -0.8436 -0.9768
H -2.6179 -0.4311 -1.6582
C -0.5791 -0.6091 -1.1478
C -0.0542 -3.6197 0.8500
O -1.0372 0.7032 -3.0628
C -2.4859 -3.2963 2.6667
C 2.2636 3.5148 -0.5193
C -0.4443 -1.0242 2.4583
C 2.1631 1.5301 -1.8915
O -3.6080 -1.8903 0.1997

## C=CC[C@@H](C=C)C[C@H](C=C)CN, C11H19N

Frequencies (harmonic, cm-1): 28, 58, 74, 76, 82, 84, 138, 142, 196, 232, 256, 282, 312, 322, 357, 383, 427, 458, 480, 549, 637, 690, 713, 816, 854, 862, 893, 934, 935, 939, 942, 952, 989, 1018, 1021, 1025, 1028, 1053, 1058, 1094, 1111, 1125, 1151, 1179, 1222, 1248, 1252, 1277, 1297, 1309, 1321, 1325, 1330, 1346, 1359, 1376, 1387, 1425, 1458, 1463, 1465, 1488, 1491, 1519, 1653, 1689, 1690, 1695, 2961, 3009, 3020, 3030, 3050, 3060, 3068, 3070, 3115, 3123, 3135, 3142, 3143, 3144, 3233, 3233, 3234, 3502, 3591
Zero-point energy: 7.557 eV
Entropy at 298.15 K (vibrations below 60 cm^-1 counted as 60): 508.3 J/(mol K)
Rotational constants (GHz): 1.095, 0.541, 0.441

31
C11H19N
H 0.3938 -0.1994 3.2346
H 0.2109 -1.4895 -2.5849
C 1.9703 -2.1181 0.8068
H 0.7624 0.8504 1.1130
C -0.6271 2.4203 0.6368
H -1.4189 -1.8268 -2.0053
H 0.6489 4.2537 -2.0463
H -1.6556 2.5195 0.2787
N -0.1207 -3.4138 -1.6821
C -0.2852 0.9299 0.8063
C -0.6683 -0.1760 3.0271
C 0.3023 3.1318 -0.2947
H 1.3525 3.1269 -0.0187
H -1.3324 -0.5835 3.7759
H -0.5823 2.8926 1.6212
C -0.4725 0.1767 -0.5123
H 2.0894 -0.8425 -0.8472
H -0.5793 -1.8082 0.3281
H 3.0401 -2.1665 0.9538
C 1.4345 -1.3953 -0.1766
H -1.1063 3.7741 -1.7223
C -0.0688 3.7512 -1.4142
C -0.3611 -1.9780 -1.7838
H -2.2055 0.3339 1.7043
H -1.5300 0.2232 -0.7941
C -0.0333 -1.2871 -0.4617
H 0.8508 -3.5837 -1.4536
H 1.3439 -2.6753 1.4912
C -1.1337 0.3335 1.8877
H -0.3007 -3.8672 -2.5670
H 0.0820 0.6931 -1.3007